Geometry, computed (gas phase, Å, at the energy minimum):

26
C9H13NO3
H -2.997 -1.425 1.608
C 2.000 0.150 -1.216
C -1.844 -0.097 2.574
H 3.635 0.940 -3.098
C -2.259 -0.130 0.125
O -2.075 -0.571 3.670
O 1.399 1.005 -1.823
H -2.753 0.822 -0.029
H -2.283 -2.137 -0.764
C 0.119 -1.083 -0.128
C -2.273 -1.086 -1.015
N -2.347 -0.676 1.438
H -0.156 -1.884 0.549
H -2.812 -0.816 -1.910
H -1.598 1.937 1.942
H 3.808 2.007 -1.696
H -0.176 0.935 1.685
H 5.050 0.766 -2.022
H -0.738 0.483 -1.363
C 3.995 1.005 -2.075
O 3.340 0.033 -1.255
C 1.429 -0.892 -0.343
C -0.997 -0.330 -0.705
H -0.614 1.444 3.336
C -0.999 1.133 2.371
H 2.148 -1.534 0.145

Structure: COC(=O)/C=C\[C@H]1C[C@H]1NC(C)=O

23
C8H12O3
O 0.400 -2.434 0.860
H 0.355 3.468 -0.851
H -1.996 -0.607 -0.503
H 0.648 0.094 0.878
C 2.277 1.684 -1.223
C -1.218 -4.364 0.164
H 0.254 2.368 2.030
C 0.520 2.698 -0.105
H -1.513 1.880 -0.473
O 1.829 2.257 -0.007
H -0.945 3.552 1.316
H -0.288 -4.626 -0.332
H 3.314 1.400 -1.078
H 1.687 0.800 -1.478
C -0.253 2.742 1.153
H 2.209 2.406 -2.041
H -2.042 -4.947 -0.232
C -1.053 -0.734 0.009
H -1.108 -4.530 1.232
C -0.629 -2.111 0.317
C -0.283 0.301 0.362
O -1.554 -2.999 -0.096
C -0.611 1.701 0.096

Structure: COC(=O)/C=C/[C@H]1C[C@H]1OC

23
C8H12O3
C -0.917 0.199 0.253
C 0.620 -1.403 1.395
H 1.612 -3.682 2.189
C -0.515 -0.048 -1.131
C -0.440 -0.381 1.365
C -0.620 1.100 -2.123
H -0.469 4.051 -0.814
O -1.082 2.334 -1.688
H -2.604 0.255 -1.839
C -0.038 3.101 -1.117
H 0.387 2.595 -0.247
O 0.824 -1.820 2.661
H -1.698 0.941 0.381
C 1.845 -2.811 2.797
C -1.613 0.012 -2.193
O 1.248 -1.836 0.457
H 1.860 -3.071 3.849
H -0.844 -0.104 2.328
H 2.806 -2.410 2.487
H 0.283 -0.755 -1.285
H 0.160 1.150 -2.876
H 0.757 3.280 -1.845
H -1.562 -0.697 -3.003

Structure: COC(=O)/C=C\[C@H]1C[C@H]1OC

29
C13H13FO2
H 4.199 -0.833 -1.920
H -1.127 -1.354 2.328
C 2.698 -1.832 1.496
C 0.373 -1.293 0.696
C 2.396 -1.023 -0.743
C 3.762 -1.109 -0.972
O -3.458 2.890 -1.384
C -1.941 1.497 -0.310
H 2.286 -2.122 2.453
H 0.414 0.909 0.887
H 4.741 -2.274 2.058
C -1.560 0.323 0.202
C 4.575 -1.559 0.054
H -2.256 -0.508 0.133
H -1.309 2.374 -0.278
H -5.533 2.881 -1.337
H 0.478 -0.633 2.808
H 1.744 -0.669 -1.531
C -3.264 1.633 -0.944
C 4.071 -1.924 1.287
C 1.846 -1.380 0.491
C -0.204 -0.892 2.012
C -0.272 0.074 0.848
H -0.213 -1.999 0.121
H -4.730 4.147 -2.308
F 5.899 -1.642 -0.158
H -4.811 2.463 -2.898
C -4.720 3.102 -2.023
O -4.084 0.755 -1.068

Structure: COC(=O)/C=C/[C@H]1C[C@@H]1c1ccc(F)cc1